## Calculated acidities of CC(C)(C)c1cc(S(C)(=O)=O)n[nH]1 (isolated molecules, 298.15 K, machine-learned potential, ±0.02 eV)

ion formed: atom; deprotonation enthalpy (eV)
CC(C)(C)c1cc(S(C)(=O)=O)n[n-]1: N; 14.460
[CH2-]S(=O)(=O)c1cc(C(C)(C)C)[nH]n1: C; 15.966